Computed geometry and vibrations (gas phase, Å, at the energy minimum):

**COC[C@@H](B(O)O)C(=O)O, C4H9BO5**

Frequencies (harmonic, cm-1): 51, 66, 90, 111, 139, 163, 231, 242, 314, 347, 364, 432, 492, 590, 591, 637, 671, 710, 779, 824, 947, 999, 1026, 1038, 1105, 1134, 1158, 1169, 1192, 1221, 1235, 1265, 1310, 1377, 1407, 1423, 1464, 1487, 1501, 1516, 1535, 1802, 3010, 3014, 3048, 3063, 3076, 3148, 3688, 3769, 3853
Zero-point energy: 94.1 kcal/mol
Entropy at 298.15 K (vibrations below 60 cm^-1 counted as 60): 435.0 J/(mol K)
Rotational constants (GHz): 1.751, 0.952, 0.684

19
COC[C@@H](B(O)O)C(=O)O
C 0.76 0.69 -2.74
O 0.91 0.47 -1.35
C -0.15 -0.32 -0.83
C 0.09 -0.53 0.66
B 0.17 0.85 1.47
O -0.31 0.90 2.73
O 0.71 1.96 0.90
C -0.98 -1.42 1.22
O -2.10 -1.51 0.79
O -0.54 -2.13 2.28
H 1.60 1.31 -3.05
H -0.18 1.21 -2.95
H 0.79 -0.25 -3.28
H -1.11 0.18 -1.00
H -0.18 -1.28 -1.36
H 1.05 -1.02 0.80
H -0.20 1.77 3.12
H 1.00 1.76 -0.00
H -1.31 -2.62 2.60

**O=C(O)c1nncnc1/C=N\c1ccc2cccnc2n1, C13H8N6O2**

Frequencies (harmonic, cm-1): 29, 53, 75, 97, 99, 108, 147, 182, 192, 213, 283, 301, 359, 378, 388, 411, 452, 470, 493, 495, 543, 564, 589, 595, 632, 664, 670, 698, 720, 738, 764, 779, 798, 803, 830, 854, 871, 917, 923, 954, 970, 976, 991, 994, 1005, 1021, 1063, 1139, 1142, 1147, 1199, 1223, 1229, 1257, 1280, 1289, 1326, 1355, 1369, 1394, 1411, 1418, 1455, 1458, 1494, 1535, 1559, 1579, 1606, 1646, 1650, 1683, 1806, 3156, 3180, 3186, 3187, 3210, 3218, 3224, 3506
Zero-point energy: 128.2 kcal/mol
Entropy at 298.15 K (vibrations below 60 cm^-1 counted as 60): 525.4 J/(mol K)
Rotational constants (GHz): 0.499, 0.287, 0.255

29
O=C(O)c1nncnc1/C=N\c1ccc2cccnc2n1
O -0.99 0.81 3.59
C -0.39 1.22 2.63
O 0.92 1.38 2.60
C -1.17 1.63 1.41
N -0.84 2.75 0.81
N -1.61 3.18 -0.21
C -2.65 2.44 -0.55
N -3.01 1.26 -0.03
C -2.24 0.83 0.96
C -2.56 -0.53 1.50
N -1.99 -1.62 1.14
C -0.86 -1.55 0.30
C -0.75 -2.51 -0.74
C 0.36 -2.46 -1.54
C 1.34 -1.47 -1.31
C 2.51 -1.31 -2.08
C 3.38 -0.29 -1.77
C 3.07 0.56 -0.69
N 1.99 0.44 0.06
C 1.14 -0.57 -0.24
N 0.04 -0.64 0.55
H 1.26 1.37 1.69
H -3.26 2.83 -1.35
H -3.39 -0.60 2.19
H -1.52 -3.25 -0.87
H 0.49 -3.16 -2.35
H 2.71 -1.98 -2.91
H 4.29 -0.13 -2.33
H 3.73 1.38 -0.44

**C#C[C@@]1(Cl)C[C@@]2(C(=O)Oc3nnn[nH]3)OC[C@@H]2O1, C9H7ClN4O4**

Frequencies (harmonic, cm-1): 23, 42, 61, 81, 96, 137, 147, 167, 203, 225, 294, 325, 342, 358, 385, 397, 446, 459, 478, 529, 561, 622, 639, 669, 684, 691, 721, 734, 741, 760, 792, 810, 832, 871, 918, 927, 988, 999, 1030, 1058, 1081, 1086, 1116, 1129, 1149, 1156, 1183, 1196, 1230, 1251, 1274, 1294, 1333, 1351, 1366, 1462, 1492, 1497, 1521, 1596, 1815, 2182, 3035, 3106, 3116, 3183, 3196, 3460, 3662
Zero-point energy: 105.4 kcal/mol
Entropy at 298.15 K (vibrations below 60 cm^-1 counted as 60): 519.0 J/(mol K)
Rotational constants (GHz): 0.727, 0.274, 0.229

25
C#C[C@@]1(Cl)C[C@@]2(C(=O)Oc3nnn[nH]3)OC[C@@H]2O1
C 4.27 0.41 1.66
C 3.23 0.34 1.06
C 1.94 0.26 0.39
Cl 2.12 -0.73 -1.10
C 0.82 -0.40 1.32
C -0.32 0.48 0.86
C -0.89 0.00 -0.47
O -1.08 0.65 -1.46
O -1.26 -1.31 -0.33
C -1.83 -1.96 -1.36
N -2.21 -3.21 -1.26
N -2.72 -3.51 -2.48
N -2.66 -2.50 -3.28
N -2.09 -1.50 -2.58
O -1.43 1.18 1.52
C -1.00 2.43 0.83
C 0.40 1.78 0.82
O 1.51 1.58 -0.03
H 5.20 0.46 2.17
H 1.07 -0.21 2.36
H 0.75 -1.46 1.13
H -1.92 -0.58 -2.96
H -1.50 2.53 -0.13
H -1.14 3.29 1.47
H 0.77 1.97 1.83

**C#C[C@@]1(Cl)C[C@@]2(C(=O)Oc3nnn[nH]3)OC[C@H]2O1, C9H7ClN4O4**

Frequencies (harmonic, cm-1): 22, 32, 58, 75, 81, 108, 132, 156, 195, 244, 244, 309, 328, 358, 387, 402, 432, 453, 480, 551, 557, 621, 647, 669, 676, 690, 730, 739, 746, 763, 824, 866, 887, 910, 929, 989, 999, 1051, 1057, 1068, 1078, 1089, 1106, 1120, 1145, 1180, 1192, 1199, 1212, 1248, 1273, 1312, 1327, 1344, 1354, 1382, 1479, 1494, 1508, 1598, 1819, 2193, 3081, 3096, 3133, 3151, 3175, 3460, 3661
Zero-point energy: 105.6 kcal/mol
Entropy at 298.15 K (vibrations below 60 cm^-1 counted as 60): 525.9 J/(mol K)
Rotational constants (GHz): 0.957, 0.215, 0.198

25
C#C[C@@]1(Cl)C[C@@]2(C(=O)Oc3nnn[nH]3)OC[C@H]2O1
C 2.58 -4.32 0.40
C 1.88 -3.38 0.14
C 1.03 -2.23 -0.12
Cl -0.66 -2.82 -0.47
C 0.94 -1.22 1.03
C 0.59 0.06 0.27
C -0.75 0.66 0.63
O -1.44 0.37 1.56
O -1.05 1.64 -0.28
C -2.18 2.36 -0.15
N -2.51 3.28 -1.01
N -3.69 3.78 -0.54
N -4.06 3.19 0.54
N -3.10 2.27 0.82
O 1.62 1.06 0.28
C 1.84 0.91 -1.15
C 0.86 -0.25 -1.21
O 1.50 -1.52 -1.22
H 3.20 -5.16 0.61
H 1.92 -1.10 1.48
H 0.21 -1.50 1.78
H -3.14 1.66 1.61
H 1.51 1.80 -1.69
H 2.87 0.67 -1.38
H 0.04 -0.22 -1.93